Effects of one substituent (calculated, isolated molecules, 298.15 K, ±0.03 eV)

Bond dissociation enthalpy:

| substituent | molecule | product | bond dissociation enthalpy (eV) |
| --- | --- | --- | --- |
| 4-methoxyphenyl | C#CCC=C=CCc1ccc(OC)cc1 | C#CCC=C=C[CH]c1ccc(OC)cc1 + [H] | 3.430 |
| formyl | C#CCC=C=CCC=O | C#CCC=C=C[CH]C=O + [H] | 3.489 |
| cyclopropyl | C#CCC=C=CCC1CC1 | C#CCC=C=C[CH]C1CC1 + [H] | 3.677 |
| dimethylphosphino | C#CCC=C=CCP(C)C | C#CCC=C=C[CH]P(C)C + [H] | 3.751 |
| cyanomethyl | C#CCC=C=CCCC#N | C#CCC=C=C[CH]CC#N + [H] | 3.820 |
| H | C#CCC=C=CC | C#CCC=C=C[CH2] + [H] | 3.860 |

| substituent | molecule | product | bond dissociation enthalpy (eV) |
| --- | --- | --- | --- |
| tert-butyl | CC(C)(C)c1cccc(NCC(=O)O)c1 | CC(C)(C)c1cccc([NH])c1 + [CH2]C(=O)O | 2.985 |
| methoxy | COc1cccc(NCC(=O)O)c1 | COc1cccc([NH])c1 + [CH2]C(=O)O | 2.988 |
| aminomethyl | NCc1cccc(NCC(=O)O)c1 | [NH]c1cccc(CN)c1 + [CH2]C(=O)O | 2.997 |
| hydroxy | O=C(O)CNc1cccc(O)c1 | [CH2]C(=O)O + [NH]c1cccc(O)c1 | 2.999 |
| acetoxy | CC(=O)Oc1cccc(NCC(=O)O)c1 | CC(=O)Oc1cccc([NH])c1 + [CH2]C(=O)O | 3.030 |
| fluoro | O=C(O)CNc1cccc(F)c1 | [CH2]C(=O)O + [NH]c1cccc(F)c1 | 3.043 |
| acetamido | CC(=O)Nc1cccc(NCC(=O)O)c1 | CC(=O)Nc1cccc([NH])c1 + [CH2]C(=O)O | 3.044 |
| chloro | O=C(O)CNc1cccc(Cl)c1 | [CH2]C(=O)O + [NH]c1cccc(Cl)c1 | 3.045 |
| acetyl | CC(=O)c1cccc(NCC(=O)O)c1 | CC(=O)c1cccc([NH])c1 + [CH2]C(=O)O | 3.047 |
| formyl | O=Cc1cccc(NCC(=O)O)c1 | [NH]c1cccc(C=O)c1 + [CH2]C(=O)O | 3.070 |
| trifluoromethyl | O=C(O)CNc1cccc(C(F)(F)F)c1 | [CH2]C(=O)O + [NH]c1cccc(C(F)(F)F)c1 | 3.070 |
| nitro | O=C(O)CNc1cccc([N+](=O)[O-])c1 | [CH2]C(=O)O + [NH]c1cccc([N+](=O)[O-])c1 | 3.105 |

Proton affinity:

| substituent | molecule | product | proton affinity (eV) |
| --- | --- | --- | --- |
| cyano | COC(=O)c1ccc(C#N)nc1 | COC(=O)c1ccc(C#N)[nH+]c1 | 9.008 |
| nitro | COC(=O)c1ccc([N+](=O)[O-])nc1 | COC(=O)c1ccc([N+](=O)[O-])[nH+]c1 | 9.020 |
| fluoro | COC(=O)c1ccc(F)nc1 | COC(=O)c1ccc(F)[nH+]c1 | 9.095 |
| hydroxy | COC(=O)c1ccc(O)nc1 | COC(=O)c1ccc(O)[nH+]c1 | 9.362 |
| formyl | COC(=O)c1ccc(C=O)nc1 | COC(=O)c1ccc(C=O)[nH+]c1 | 9.400 |
| mercapto | COC(=O)c1ccc(S)nc1 | COC(=O)c1ccc(S)[nH+]c1 | 9.454 |
| carbamoyl | COC(=O)c1ccc(C(N)=O)nc1 | COC(=O)c1ccc(C(N)=O)[nH+]c1 | 9.481 |
| methoxy | COC(=O)c1ccc(OC)nc1 | COC(=O)c1ccc(OC)[nH+]c1 | 9.575 |
| acetyl | COC(=O)c1ccc(C(C)=O)nc1 | COC(=O)c1ccc(C(C)=O)[nH+]c1 | 9.579 |
| ethynyl | C#Cc1ccc(C(=O)OC)cn1 | C#Cc1ccc(C(=O)OC)c[nH+]1 | 9.595 |
| methyl | COC(=O)c1ccc(C)nc1 | COC(=O)c1ccc(C)[nH+]c1 | 9.723 |
| phenyl | COC(=O)c1ccc(-c2ccccc2)nc1 | COC(=O)c1ccc(-c2ccccc2)[nH+]c1 | 9.835 |